**Calculated electron affinities of radicals (isolated molecules, 298.15 K, ±1.8 kJ/mol)**

{"radical": "[CH2]S(=O)CC(=O)OO", "anion": "[CH2-]S(=O)CC(=O)OO", "electron_affinity_kj_per_mol": 220}
{"radical": "CS(=O)[CH]C(=O)OO", "anion": "CS(=O)[CH-]C(=O)OO", "electron_affinity_kj_per_mol": 298}
{"radical": "CS(=O)CC(=O)O[O]", "anion": "CS(=O)CC(=O)O[O-]", "electron_affinity_kj_per_mol": 292}
{"radical": "CS[CH]C(=O)OO", "anion": "CS[CH-]C(=O)OO", "electron_affinity_kj_per_mol": 214}
{"radical": "CSCC(=O)O[O]", "anion": "CSCC(=O)O[O-]", "electron_affinity_kj_per_mol": 255}
{"radical": "N#C[CH]C(=O)OO", "anion": "N#C[CH-]C(=O)OO", "electron_affinity_kj_per_mol": 322}
{"radical": "N#CCC(=O)O[O]", "anion": "N#CCC(=O)O[O-]", "electron_affinity_kj_per_mol": 302}
{"radical": "N#C[CH]CC(=O)OO", "anion": "N#C[CH-]CC(=O)OO", "electron_affinity_kj_per_mol": 195}
{"radical": "N#CC[CH]C(=O)OO", "anion": "N#CC[CH-]C(=O)OO", "electron_affinity_kj_per_mol": 267}
{"radical": "N#CCCC(=O)O[O]", "anion": "N#CCCC(=O)O[O-]", "electron_affinity_kj_per_mol": 287}
{"radical": "N[CH]C(=O)OO", "anion": "N[CH-]C(=O)OO", "electron_affinity_kj_per_mol": 144}
{"radical": "NCC(=O)O[O]", "anion": "NCC(=O)O[O-]", "electron_affinity_kj_per_mol": 253}
{"radical": "[NH]CCC(=O)OO", "anion": "[NH-]CCC(=O)OO", "electron_affinity_kj_per_mol": 128}
{"radical": "NC[CH]C(=O)OO", "anion": "NC[CH-]C(=O)OO", "electron_affinity_kj_per_mol": 222}
{"radical": "NCCC(=O)O[O]", "anion": "NCCC(=O)O[O-]", "electron_affinity_kj_per_mol": 248}
{"radical": "O=C([CH]Br)OO", "anion": "O=C([CH-]Br)OO", "electron_affinity_kj_per_mol": 243}
{"radical": "[O]OC(=O)CBr", "anion": "O=C(CBr)O[O-]", "electron_affinity_kj_per_mol": 280}
{"radical": "O=C([CH]C(F)(F)F)OO", "anion": "O=C([CH-]C(F)(F)F)OO", "electron_affinity_kj_per_mol": 313}
{"radical": "[O]OC(=O)CC(F)(F)F", "anion": "O=C(CC(F)(F)F)O[O-]", "electron_affinity_kj_per_mol": 283}